## Tautomeric equilibria, computed (gas phase, 298.15 K, from a machine-learned potential, ±0.016 eV)

{"tautomer_a": "COC(=O)C(C)CO", "tautomer_b": "COC(O)=C(C)CO", "delta_h_a_to_b_ev": 1.134, "delta_g_a_to_b_ev": 1.114}